**Computed electron affinities of radicals (isolated molecules, 298.15 K, ±0.02 eV)**

radical: anion | electron affinity (eV)
[C]#CCC(Cl)CCc1cccs1: [C-]#CCC(Cl)CCc1cccs1 | 3.288